Computed bonds broken and formed (gas phase, 298.15 K, bond dissociation enthalpies in kcal/mol, ±0.5 kcal/mol):

COC(=O)c1cc(N)on1 + S → COC(=O)c1cc(S)on1 + N; broken C-N in COC(=O)c1cc(N)on1 113.4, S-H in S 90.9; formed C-S in COC(=O)c1cc(S)on1 93.6, N-H in N 107.2; ΔH 204.3 - 200.8 = 3.5 kcal/mol